**Conformers (calculated, isolated molecules, atoms numbered as in the SMILES, hydrogens last, ±0.1 kcal/mol)**

CN(C)NC(=S)NOC(F)(F)F

| conformer | shape | ΔE (kcal/mol) |
| --- | --- | --- |
| 1 | C1-N2-N4-C5 94°; N2-N4-C5-S6 -171°; N4-C5-N7-O8 155°; C5-N7-O8-C9 122°; N7-O8-C9-F10 -59° | 0.00 |
| 2 | C1-N2-N4-C5 119°; N2-N4-C5-S6 0°; N4-C5-N7-O8 -29°; C5-N7-O8-C9 127°; N7-O8-C9-F10 179° | 0.88 |
| 3 | C1-N2-N4-C5 133°; N2-N4-C5-S6 158°; N4-C5-N7-O8 -42°; C5-N7-O8-C9 143°; N7-O8-C9-F10 64° | 1.49 |
| 4 | C1-N2-N4-C5 100°; N2-N4-C5-S6 -162°; N4-C5-N7-O8 -172°; C5-N7-O8-C9 95°; N7-O8-C9-F10 61° | 2.58 |

CC(=O)OCSC(=O)Cc1ccc(Cl)cc1

| conformer | shape | ΔE (kcal/mol) |
| --- | --- | --- |
| 1 | C1-C2-O4-C5 -177°; C2-O4-C5-S6 75°; O4-C5-S6-C7 86°; C5-S6-C7-O8 5°; S6-C7-C9-C10 89° | 0.00 |
| 2 | C1-C2-O4-C5 178°; C2-O4-C5-S6 -75°; O4-C5-S6-C7 -88°; C5-S6-C7-O8 1°; S6-C7-C9-C10 105° | 0.31 |
| 3 | C1-C2-O4-C5 177°; C2-O4-C5-S6 -175°; O4-C5-S6-C7 85°; C5-S6-C7-O8 3°; S6-C7-C9-C10 102° | 1.77 |
| 4 | C1-C2-O4-C5 -177°; C2-O4-C5-S6 179°; O4-C5-S6-C7 -84°; C5-S6-C7-O8 1°; S6-C7-C9-C10 96° | 1.86 |
| 5 | C1-C2-O4-C5 -177°; C2-O4-C5-S6 176°; O4-C5-S6-C7 -84°; C5-S6-C7-O8 2°; S6-C7-C9-C10 100° | 1.88 |

COC(=O)[C@@H]1NCC[C@@H]1S(N)(=O)=O

| conformer | shape | ΔE (kcal/mol) |
| --- | --- | --- |
| 1 | C1-O2-C3-O4 10°; O2-C3-C5-N6 -158°; C8-C9-S10-N11 -65°; C9-S10-N11-H24 70°; hydrogen bond N11-H···O4 2.08 Å | 0.00 |
| 2 | C1-O2-C3-O4 -7°; O2-C3-C5-N6 22°; C8-C9-S10-N11 173°; C9-S10-N11-H24 -144°; hydrogen bond N11-H···O4 2.10 Å | 0.60 |
| 3 | C1-O2-C3-O4 3°; O2-C3-C5-N6 -153°; C8-C9-S10-N11 -175°; C9-S10-N11-H24 104° | 0.83 |
| 4 | C1-O2-C3-O4 9°; O2-C3-C5-N6 -156°; C8-C9-S10-N11 -173°; C9-S10-N11-H24 94° | 0.84 |
| 5 | C1-O2-C3-O4 -6°; O2-C3-C5-N6 36°; C8-C9-S10-N11 -170°; C9-S10-N11-H24 89°; hydrogen bond N11-H···O4 2.22 Å | 1.49 |

COC(=O)[C@@H]1NCC[C@H]1S(N)(=O)=O

| conformer | shape | ΔE (kcal/mol) |
| --- | --- | --- |
| 1 | C1-O2-C3-O4 1°; O2-C3-C5-N6 26°; C8-C9-S10-N11 -179°; C9-S10-N11-H24 77°; hydrogen bond N11-H···O4 2.21 Å | 0.00 |
| 2 | C1-O2-C3-O4 -2°; O2-C3-C5-N6 -66°; C8-C9-S10-N11 173°; C9-S10-N11-H24 99° | 0.13 |
| 3 | C1-O2-C3-O4 1°; O2-C3-C5-N6 -125°; C8-C9-S10-N11 -180°; C9-S10-N11-H24 -112° | 0.19 |
| 4 | C1-O2-C3-O4 -1°; O2-C3-C5-N6 -69°; C8-C9-S10-N11 -70°; C9-S10-N11-H24 -108° | 0.42 |
| 5 | C1-O2-C3-O4 0°; O2-C3-C5-N6 40°; C8-C9-S10-N11 -175°; C9-S10-N11-H24 142° | 0.88 |

c1ccc2nc(CC3CCCCCC3)nnc2c1

| conformer | shape | ΔE (kcal/mol) |
| --- | --- | --- |
| 1 | N5-C6-C7-C8 107°; C6-C7-C8-C9 -67° | 0.00 |
| 2 | N5-C6-C7-C8 -115°; C6-C7-C8-C9 -179° | 0.17 |
| 3 | N5-C6-C7-C8 -71°; C6-C7-C8-C9 -67° | 0.23 |
| 4 | N5-C6-C7-C8 -88°; C6-C7-C8-C9 -56° | 1.08 |
| 5 | N5-C6-C7-C8 71°; C6-C7-C8-C9 -167° | 1.23 |

NC[C@@](N)(O)CCF

| conformer | shape | ΔE (kcal/mol) |
| --- | --- | --- |
| 1 | H9-N1-C2-C3 -86°; N1-C2-C3-N4 -176°; C2-C3-N4-H13 58°; C2-C3-O5-H15 40°; C2-C3-C6-C7 54°; hydrogen bond O5-H···N1 2.19 Å | 0.00 |
| 2 | H9-N1-C2-C3 87°; N1-C2-C3-N4 -62°; C2-C3-N4-H13 70°; C2-C3-O5-H15 -43°; C2-C3-C6-C7 -168°; hydrogen bond O5-H···N1 2.26 Å | 0.81 |
| 3 | H9-N1-C2-C3 70°; N1-C2-C3-N4 -66°; C2-C3-N4-H13 167°; C2-C3-O5-H15 -36°; C2-C3-C6-C7 -60°; hydrogen bond O5-H···N1 2.08 Å | 1.37 |
| 4 | H9-N1-C2-C3 -158°; N1-C2-C3-N4 65°; C2-C3-N4-H13 -163°; C2-C3-O5-H15 -80°; C2-C3-C6-C7 -57° | 1.58 |
| 5 | H9-N1-C2-C3 93°; N1-C2-C3-N4 -65°; C2-C3-N4-H13 63°; C2-C3-O5-H15 -43°; C2-C3-C6-C7 65°; hydrogen bond O5-H···N1 2.21 Å | 2.35 |